## Vibrations (calculated, isolated molecules, harmonic)

### C[S@@](=O)CC(=O)[C@@H](O)C=O, C5H8O4S

Harmonic vibrations (cm^-1): 45, 73, 94, 158, 162, 209, 233, 245, 314, 338, 358, 401, 478, 523, 536, 578, 679, 702, 756, 830, 874, 904, 960, 994, 1002, 1089, 1120, 1177, 1203, 1230, 1291, 1334, 1340, 1376, 1423, 1447, 1460, 1470, 1753, 1784, 2995, 3034, 3045, 3096, 3153, 3162, 3174, 3681
Zero-point energy: 349 kJ/mol
Entropy at 298.15 K (vibrations below 60 cm^-1 counted as 60): 431.4 J/(mol K)
Rotational constants (GHz): 1.781, 0.900, 0.797

### C[S@@](=O)CC(=O)[C@H](O)C=O, C5H8O4S

Harmonic vibrations (cm^-1): 30, 62, 88, 126, 164, 193, 202, 229, 308, 336, 379, 405, 489, 517, 544, 636, 690, 713, 759, 813, 871, 937, 965, 1002, 1035, 1070, 1129, 1142, 1208, 1258, 1279, 1313, 1347, 1401, 1439, 1450, 1456, 1468, 1759, 1796, 2968, 3009, 3050, 3083, 3155, 3159, 3167, 3570
Zero-point energy: 348 kJ/mol
Entropy at 298.15 K (vibrations below 60 cm^-1 counted as 60): 436.8 J/(mol K)
Rotational constants (GHz): 2.191, 0.774, 0.656

### CC(=O)N[C@H]1CC[C@@H](Br)CC1, C8H14BrNO

Harmonic vibrations (cm^-1): 38, 51, 54, 87, 124, 183, 237, 308, 319, 343, 363, 401, 444, 471, 494, 537, 620, 653, 712, 795, 834, 888, 918, 944, 960, 996, 1020, 1052, 1059, 1096, 1100, 1114, 1158, 1176, 1218, 1226, 1258, 1290, 1301, 1336, 1353, 1358, 1381, 1394, 1396, 1404, 1419, 1476, 1479, 1488, 1490, 1495, 1505, 1547, 1743, 3016, 3021, 3029, 3041, 3055, 3057, 3088, 3099, 3100, 3107, 3120, 3137, 3154, 3644
Zero-point energy: 567 kJ/mol
Entropy at 298.15 K (vibrations below 60 cm^-1 counted as 60): 459.3 J/(mol K)
Rotational constants (GHz): 1.892, 0.334, 0.327